Tautomers, computed (isolated molecules, 298.15 K, from a machine-learned potential, ±0.02 eV)

tautomer A: tautomer B | ΔH (A to B) (eV) | ΔG (A to B) (eV) | B at equilibrium (%)
CC(C)(C)COC(=O)NCF: CC(C)(C)COC(O)=NCF | 0.823 | 0.825 | <1